Electron affinities of radicals, computed (gas phase, 298.15 K, ±0.02 eV):

| radical | anion | electron affinity (eV) |
| --- | --- | --- |
| [O]c1cncc(S)c1 | [O-]c1cncc(S)c1 | 2.780 |
| Oc1cncc([S])c1 | Oc1cncc([S-])c1 | 2.676 |
| [NH]C(=O)c1ncc[nH]1 | [NH-]C(=O)c1ncc[nH]1 | 3.162 |
| NC(=O)C1=NC=C[N]1 | NC(=O)c1ncc[n-]1 | 3.181 |
| [CH2]C(=O)NCCl | [CH2-]C(=O)NCCl | 2.077 |